Bond strengths, calculated (isolated molecules, 298.15 K, some bonds left out, machine-learned potential, ±2 kJ/mol)

**CN(C)C(CBr)CCS(C)(=O)=O**

bond: radicals formed | bond dissociation enthalpy (kJ/mol)
- C-H: [CH2]S(=O)(=O)CCC(CBr)N(C)C + [H] | 439
- C-H: CN(C)C(CBr)C[CH]S(C)(=O)=O + [H] | 423
- C-H: CN(C)C([CH]Br)CCS(C)(=O)=O + [H] | 411
- C-H: CN(C)C([CH]CS(C)(=O)=O)CBr + [H] | 405
- C-C: [CH2]C(CBr)N(C)C + [CH2]S(C)(=O)=O | 394
- C-H: [CH2]N(C)C(CBr)CCS(C)(=O)=O + [H] | 380
- C-C: CN(C)[CH]CCS(C)(=O)=O + [CH2]Br | 337
- C-N: [CH3] + C[N]C(CBr)CCS(C)(=O)=O | 322
- C-N: C[N]C + CS(=O)(=O)CC[CH]CBr | 316
- C-S: [CH2]CC(CBr)N(C)C + C[S](=O)=O | 306
- C-Br: [CH2]C(CCS(C)(=O)=O)N(C)C + [Br] | 295
- C-S: CN(C)C(CBr)CC[S](=O)=O + [CH3] | 292

**C=C(C)O**

- C-H: [CH]=C(C)O + [H] | 475
- C-O: C=[C]C + [OH] | 459
- C-C: C=[C]O + [CH3] | 430
- C-H: [CH2]C(=C)O + [H] | 378

**COC(Cc1ccccc1)(OC)c1ccccc1**

- C-H: COC(Cc1ccccc1)(OC)c1[c]cccc1 + [H] | 474
- C-H: COC(Cc1ccccc1)(OC)c1cc[c]cc1 + [H] | 472
- C-H: COC(Cc1cc[c]cc1)(OC)c1ccccc1 + [H] | 472
- C-H: COC(Cc1ccccc1)(OC)c1c[c]ccc1 + [H] | 471
- C-H: COC(Cc1c[c]ccc1)(OC)c1ccccc1 + [H] | 471
- C-H: COC(Cc1[c]cccc1)(OC)c1ccccc1 + [H] | 467
- C-C: [CH2]C(OC)(OC)c1ccccc1 + [c]1ccccc1 | 436
- C-C: CO[C](Cc1ccccc1)OC + [c]1ccccc1 | 421
- C-H: [CH2]OC(Cc1ccccc1)(OC)c1ccccc1 + [H] | 402
- C-H: COC([CH]c1ccccc1)(OC)c1ccccc1 + [H] | 373
- C-O: [CH3] + COC([O])(Cc1ccccc1)c1ccccc1 | 345
- C-O: C[O] + CO[C](Cc1ccccc1)c1ccccc1 | 334
- C-C: CO[C](OC)c1ccccc1 + [CH2]c1ccccc1 | 284

**CC(=O)ON1CCC(C(C)C)C1**

- C-H: [CH2]C(C)C1CCN(OC(C)=O)C1 + [H] | 424
- C-H: [CH2]C(=O)ON1CCC(C(C)C)C1 + [H] | 414
- C-H: CC(=O)ON1C[CH]C(C(C)C)C1 + [H] | 410
- C-H: C[C](C)C1CCN(OC(C)=O)C1 + [H] | 405
- C-H: CC(=O)ON1CC[C](C(C)C)C1 + [H] | 403
- C-H: CC(=O)ON1[CH]CC(C(C)C)C1 + [H] | 386
- C-H: CC(=O)ON1[CH]C(C(C)C)CC1 + [H] | 386
- C-C: [CH3] + CC(C)C1CCN(O[C]=O)C1 | 383
- C-C: C[CH]C1CCN(OC(C)=O)C1 + [CH3] | 371
- C-C: CC(=O)ON1C[CH]CC1 + C[CH]C | 359
- C-O: C[C]=O + CC(C)C1CCN([O])C1 | 268
- N-O: CC([O])=O + CC(C)C1CC[N]C1 | 214

**N#Cc1ccc2ccc(C(N)=O)nc2c1**

- C-C: [C]#N + NC(=O)c1ccc2cc[c]cc2n1 | 555
- N-H: N#Cc1ccc2ccc(C([NH])=O)nc2c1 + [H] | 488
- C-H: N#Cc1[c]c2nc(C(N)=O)ccc2cc1 + [H] | 488
- C-H: N#Cc1ccc2c[c]c(C(N)=O)nc2c1 + [H] | 485
- C-H: N#Cc1[c]cc2ccc(C(N)=O)nc2c1 + [H] | 481
- C-H: N#Cc1c[c]c2ccc(C(N)=O)nc2c1 + [H] | 476
- C-H: N#Cc1ccc2[c]cc(C(N)=O)nc2c1 + [H] | 473
- C-N: N#Cc1ccc2ccc([C]=O)nc2c1 + [NH2] | 441
- C-C: N#Cc1ccc2cc[c]nc2c1 + N[C]=O | 414

**CC(=O)NCC=CC(=O)O**

- C-H: CC(=O)NCC=[C]C(=O)O + [H] | 467
- O-H: CC(=O)NCC=CC([O])=O + [H] | 459
- C-O: CC(=O)NCC=C[C]=O + [OH] | 455
- C-H: CC(=O)NC[C]=CC(=O)O + [H] | 452
- N-H: CC(=O)[N]CC=CC(=O)O + [H] | 449
- C-C: [CH]=CCNC(C)=O + O=[C]O | 440
- C-H: [CH2]C(=O)NCC=CC(=O)O + [H] | 412
- C-C: [CH2]NC(C)=O + [CH]=CC(=O)O | 402
- C-N: C[C]=O + [NH]CC=CC(=O)O | 401
- C-C: [CH3] + O=[C]NCC=CC(=O)O | 371
- C-N: CC([NH])=O + [CH2]C=CC(=O)O | 328
- C-H: CC(=O)N[CH]C=CC(=O)O + [H] | 304